Proton affinity by substituent, calculated (isolated molecules, 298.15 K, ±0.5 kcal/mol)

| substituent | molecule | product | proton affinity (kcal/mol) |
| --- | --- | --- | --- |
| nitro | O=[N+]([O-])CNCCc1ccccc1 | O=[N+]([O-])C[NH2+]CCc1ccccc1 | 210.7 |
| cyano | N#CCNCCc1ccccc1 | N#CC[NH2+]CCc1ccccc1 | 214.4 |
| fluoro | FCNCCc1ccccc1 | FC[NH2+]CCc1ccccc1 | 215.3 |
| chloro | ClCNCCc1ccccc1 | ClC[NH2+]CCc1ccccc1 | 216.5 |
| trifluoromethyl | FC(F)(F)CNCCc1ccccc1 | FC(F)(F)C[NH2+]CCc1ccccc1 | 219.2 |
| acetoxy | CC(=O)OCNCCc1ccccc1 | CC(=O)OC[NH2+]CCc1ccccc1 | 225.4 |
| ethynyl | C#CCNCCc1ccccc1 | C#CC[NH2+]CCc1ccccc1 | 226.6 |
| methoxy | COCNCCc1ccccc1 | COC[NH2+]CCc1ccccc1 | 227.0 |
| carboxy | O=C(O)CNCCc1ccccc1 | O=C(O)C[NH2+]CCc1ccccc1 | 227.8 |
| carbamoyl | NC(=O)CNCCc1ccccc1 | NC(=O)C[NH2+]CCc1ccccc1 | 230.7 |
| methoxycarbonyl | COC(=O)CNCCc1ccccc1 | COC(=O)C[NH2+]CCc1ccccc1 | 230.8 |
| vinyl | C=CCNCCc1ccccc1 | C=CC[NH2+]CCc1ccccc1 | 231.3 |
| dimethylamino | CN(C)CNCCc1ccccc1 | CN(C)C[NH2+]CCc1ccccc1 | 231.8 |
| amino | NCNCCc1ccccc1 | NC[NH2+]CCc1ccccc1 | 232.7 |
| phenyl | c1ccc(CCNCc2ccccc2)cc1 | c1ccc(CC[NH2+]Cc2ccccc2)cc1 | 233.4 |
| isopropyl | CC(C)CNCCc1ccccc1 | CC(C)C[NH2+]CCc1ccccc1 | 233.8 |
| acetamido | CC(=O)NCNCCc1ccccc1 | CC(=O)NC[NH2+]CCc1ccccc1 | 234.2 |
| tert-butyl | CC(C)(C)CNCCc1ccccc1 | CC(C)(C)C[NH2+]CCc1ccccc1 | 234.5 |
| benzyl | c1ccc(CCNCCc2ccccc2)cc1 | c1ccc(CC[NH2+]CCc2ccccc2)cc1 | 235.1 |
| aminomethyl | NCCNCCc1ccccc1 | NCC[NH2+]CCc1ccccc1 | 239.0 |